Proton affinities (calculated, gas phase, 298.15 K, ±2 kJ/mol)

CCC1CC(C)C(=O)O1

ion formed: atom; proton affinity (kJ/mol)
CCC1CC(C)C(=[OH+])O1: O; 860
CCC1CC(C)C(=O)[OH+]1: O; 784

CCC1CC(C2CC2)C(=O)O1

CCC1CC(C2CC2)C(=[OH+])O1: O; 871
CCC1CC(C2CC2)C(=O)[OH+]1: O; 793

CCC1CC(C=O)C(=O)O1

CCC1CC(C=O)C(=[OH+])O1: O; 847
CCC1CC(C=O)C(=O)[OH+]1: O; 757

CCC1CC(CN)C(=O)O1

CCC1CC(C[NH3+])C(=O)O1: N; 941

CCC1CC(CO)C(=O)O1

CCC1CC(CO)C(=[OH+])O1: O; 879
CCC1CC(CO)C(=O)[OH+]1: O; 780

CCC1CC(CO)OC1=O

CCC1CC(CO)OC1=[OH+]: O; 866
CCC1CC(CO)[OH+]C1=O: O; 797
CCC1CC(C[OH2+])OC1=O: O; 781

CCC1CC(Cc2ccccc2)C(=O)O1

CCC1CC(Cc2ccccc2)C(=[OH+])O1: O; 881
CCC1CC(Cc2ccccc2)C(=O)[OH+]1: O; 801

CCC1CC(Cc2ccccc2)OC1=O

CCC1CC(Cc2ccccc2)OC1=[OH+]: O; 879
CCC1CC(Cc2ccccc2)[OH+]C1=O: O; 808